Computed enthalpies of homolysis (gas phase, 298.15 K, from a machine-learned potential, ±0.6 kcal/mol):

c1ccc(NC2CCCCCCO2)cc1

{"bond": "C-N", "radicals_formed": "[NH]c1ccccc1 + [CH]1CCCCCCO1", "enthalpy_of_homolysis_kcal_per_mol": 72.9}
{"bond": "N-H", "radicals_formed": "c1ccc([N]C2CCCCCCO2)cc1 + hydrogen atom ([H])", "enthalpy_of_homolysis_kcal_per_mol": 89.9}
{"bond": "C-H", "radicals_formed": "c1ccc(N[C]2CCCCCCO2)cc1 + hydrogen atom ([H])", "enthalpy_of_homolysis_kcal_per_mol": 93.3}
{"bond": "C-H", "radicals_formed": "[CH]1CCCCCC(Nc2ccccc2)O1 + hydrogen atom ([H])", "enthalpy_of_homolysis_kcal_per_mol": 93.7}
{"bond": "C-H", "radicals_formed": "[CH]1CCCCC(Nc2ccccc2)OC1 + hydrogen atom ([H])", "enthalpy_of_homolysis_kcal_per_mol": 94.5}
{"bond": "C-H", "radicals_formed": "[CH]1CCCC(Nc2ccccc2)OCC1 + hydrogen atom ([H])", "enthalpy_of_homolysis_kcal_per_mol": 94.7}
{"bond": "C-H", "radicals_formed": "[CH]1CCCOC(Nc2ccccc2)CC1 + hydrogen atom ([H])", "enthalpy_of_homolysis_kcal_per_mol": 95.0}
{"bond": "C-H", "radicals_formed": "[CH]1CCCCOC(Nc2ccccc2)C1 + hydrogen atom ([H])", "enthalpy_of_homolysis_kcal_per_mol": 95.2}
{"bond": "C-H", "radicals_formed": "[CH]1CCCCCOC1Nc1ccccc1 + hydrogen atom ([H])", "enthalpy_of_homolysis_kcal_per_mol": 96.3}
{"bond": "C-N", "radicals_formed": "phenyl radical ([c]1ccccc1) + [NH]C1CCCCCCO1", "enthalpy_of_homolysis_kcal_per_mol": 100.9}
{"bond": "C-H", "radicals_formed": "[c]1cccc(NC2CCCCCCO2)c1 + hydrogen atom ([H])", "enthalpy_of_homolysis_kcal_per_mol": 111.5}
{"bond": "C-H", "radicals_formed": "[c]1ccccc1NC1CCCCCCO1 + hydrogen atom ([H])", "enthalpy_of_homolysis_kcal_per_mol": 112.0}
{"bond": "C-H", "radicals_formed": "[c]1ccc(NC2CCCCCCO2)cc1 + hydrogen atom ([H])", "enthalpy_of_homolysis_kcal_per_mol": 113.5}

c1ccc(NCc2cc[nH]n2)cc1

{"bond": "C-N", "radicals_formed": "[NH]c1ccccc1 + [CH2]c1cc[nH]n1", "enthalpy_of_homolysis_kcal_per_mol": 63.3}
{"bond": "C-H", "radicals_formed": "[CH](Nc1ccccc1)c1cc[nH]n1 + hydrogen atom ([H])", "enthalpy_of_homolysis_kcal_per_mol": 79.9}
{"bond": "N-H", "radicals_formed": "c1ccc([N]Cc2cc[nH]n2)cc1 + hydrogen atom ([H])", "enthalpy_of_homolysis_kcal_per_mol": 89.2}
{"bond": "C-C", "radicals_formed": "[CH2]Nc1ccccc1 + [c]1cc[nH]n1", "enthalpy_of_homolysis_kcal_per_mol": 100.0}
{"bond": "C-N", "radicals_formed": "phenyl radical ([c]1ccccc1) + [NH]Cc1cc[nH]n1", "enthalpy_of_homolysis_kcal_per_mol": 101.1}
{"bond": "N-H", "radicals_formed": "C1=CC(CNc2ccccc2)=N[N]1 + hydrogen atom ([H])", "enthalpy_of_homolysis_kcal_per_mol": 106.4}
{"bond": "C-H", "radicals_formed": "[c]1cccc(NCc2cc[nH]n2)c1 + hydrogen atom ([H])", "enthalpy_of_homolysis_kcal_per_mol": 112.2}
{"bond": "C-H", "radicals_formed": "[c]1ccccc1NCc1cc[nH]n1 + hydrogen atom ([H])", "enthalpy_of_homolysis_kcal_per_mol": 113.2}
{"bond": "C-H", "radicals_formed": "[c]1ccc(NCc2cc[nH]n2)cc1 + hydrogen atom ([H])", "enthalpy_of_homolysis_kcal_per_mol": 113.6}
{"bond": "C-H", "radicals_formed": "[c]1cc(CNc2ccccc2)n[nH]1 + hydrogen atom ([H])", "enthalpy_of_homolysis_kcal_per_mol": 119.6}
{"bond": "C-H", "radicals_formed": "[c]1c[nH]nc1CNc1ccccc1 + hydrogen atom ([H])", "enthalpy_of_homolysis_kcal_per_mol": 120.9}